**Calculated enthalpies of homolysis of CC(C)CC(F)c1ccc(C(F)(F)F)cc1 (isolated molecules, 298.15 K, ±0.6 kcal/mol)**

bond: radicals formed; enthalpy of homolysis (kcal/mol)
C-C: [CH2]C(C)C + F[CH]c1ccc(C(F)(F)F)cc1; 79.8
C-H: CC(C)C[C](F)c1ccc(C(F)(F)F)cc1 + hydrogen atom ([H]); 85.8
C-C: methyl radical ([CH3]) + C[CH]CC(F)c1ccc(C(F)(F)F)cc1; 88.1
C-C: isopropyl radical (C[CH]C) + [CH2]C(F)c1ccc(C(F)(F)F)cc1; 89.7
C-H: C[C](C)CC(F)c1ccc(C(F)(F)F)cc1 + hydrogen atom ([H]); 96.3
C-H: CC(C)[CH]C(F)c1ccc(C(F)(F)F)cc1 + hydrogen atom ([H]); 100.5
C-F: CC(C)C[CH]c1ccc(C(F)(F)F)cc1 + fluorine atom ([F]); 101.3
C-H: [CH2]C(C)CC(F)c1ccc(C(F)(F)F)cc1 + hydrogen atom ([H]); 101.7
C-C: CC(C)C[CH]F + FC(F)(F)c1cc[c]cc1; 103.6
C-C: CC(C)CC(F)c1cc[c]cc1 + F[C](F)F; 110.9
C-H: CC(C)CC(F)c1[c]cc(C(F)(F)F)cc1 + hydrogen atom ([H]); 113.2
C-H: CC(C)CC(F)c1c[c]c(C(F)(F)F)cc1 + hydrogen atom ([H]); 114.1
C-F: CC(C)CC(F)c1ccc([C](F)F)cc1 + fluorine atom ([F]); 119.3